Bond dissociation enthalpy by substituent (calculated, gas phase, 298.15 K, ±0.5 kcal/mol)

| substituent | molecule | product | bond dissociation enthalpy (kcal/mol) |
| --- | --- | --- | --- |
| amino | CN(C)c1ccc(N)[nH]1 | CN(C)C1=CC=C(N)[N]1 + [H] | 66.1 |
| cyclopropyl | CN(C)c1ccc(C2CC2)[nH]1 | CN(C)C1=CC=C(C2CC2)[N]1 + [H] | 72.3 |
| mercapto | CN(C)c1ccc(S)[nH]1 | CN(C)C1=CC=C(S)[N]1 + [H] | 72.8 |
| methylthio | CSc1ccc(N(C)C)[nH]1 | CSC1=CC=C(N(C)C)[N]1 + [H] | 73.2 |
| ethyl | CCc1ccc(N(C)C)[nH]1 | CCC1=CC=C(N(C)C)[N]1 + [H] | 74.4 |
| carbamoyl | CN(C)c1ccc(C(N)=O)[nH]1 | CN(C)C1=CC=C(C(N)=O)[N]1 + [H] | 76.6 |
| methylsulfonyl | CN(C)c1ccc(S(C)(=O)=O)[nH]1 | CN(C)C1=CC=C(S(C)(=O)=O)[N]1 + [H] | 78.5 |
| acetyl | CC(=O)c1ccc(N(C)C)[nH]1 | CC(=O)C1=CC=C(N(C)C)[N]1 + [H] | 79.7 |